## Enthalpies of homolysis (computed, gas phase, 298.15 K, ±0.02 eV)

### CCc1nc[nH]n1

{"bond": "C-H", "radicals_formed": "CCc1n[c][nH]n1 + hydrogen atom, [H]", "enthalpy_of_homolysis_ev": 5.109}
{"bond": "C-C", "radicals_formed": "ethyl radical, [CH2]C + [c]1nc[nH]n1", "enthalpy_of_homolysis_ev": 4.826}
{"bond": "N-H", "radicals_formed": "CCC1=N[N]C=N1 + hydrogen atom, [H]", "enthalpy_of_homolysis_ev": 4.593}
{"bond": "C-H", "radicals_formed": "[CH2]Cc1nc[nH]n1 + hydrogen atom, [H]", "enthalpy_of_homolysis_ev": 4.427}
{"bond": "C-H", "radicals_formed": "C[CH]c1nc[nH]n1 + hydrogen atom, [H]", "enthalpy_of_homolysis_ev": 3.904}
{"bond": "C-C", "radicals_formed": "methyl radical, [CH3] + [CH2]c1nc[nH]n1", "enthalpy_of_homolysis_ev": 3.515}

### CCc1nccnn1

{"bond": "C-H", "radicals_formed": "CCc1nc[c]nn1 + hydrogen atom, [H]", "enthalpy_of_homolysis_ev": 4.731}
{"bond": "C-H", "radicals_formed": "CCc1n[c]cnn1 + hydrogen atom, [H]", "enthalpy_of_homolysis_ev": 4.534}
{"bond": "C-C", "radicals_formed": "ethyl radical, [CH2]C + [c]1nccnn1", "enthalpy_of_homolysis_ev": 4.485}
{"bond": "C-H", "radicals_formed": "[CH2]Cc1nccnn1 + hydrogen atom, [H]", "enthalpy_of_homolysis_ev": 4.437}
{"bond": "C-H", "radicals_formed": "C[CH]c1nccnn1 + hydrogen atom, [H]", "enthalpy_of_homolysis_ev": 3.838}
{"bond": "C-C", "radicals_formed": "methyl radical, [CH3] + [CH2]c1nccnn1", "enthalpy_of_homolysis_ev": 3.496}

### CCc1ncnc(N)n1

{"bond": "C-N", "radicals_formed": "CCc1n[c]ncn1 + amino radical, [NH2]", "enthalpy_of_homolysis_ev": 4.921}
{"bond": "N-H", "radicals_formed": "CCc1ncnc([NH])n1 + hydrogen atom, [H]", "enthalpy_of_homolysis_ev": 4.750}
{"bond": "C-H", "radicals_formed": "CCc1n[c]nc(N)n1 + hydrogen atom, [H]", "enthalpy_of_homolysis_ev": 4.654}
{"bond": "C-H", "radicals_formed": "[CH2]Cc1ncnc(N)n1 + hydrogen atom, [H]", "enthalpy_of_homolysis_ev": 4.435}
{"bond": "C-C", "radicals_formed": "ethyl radical, [CH2]C + Nc1n[c]ncn1", "enthalpy_of_homolysis_ev": 4.391}
{"bond": "C-H", "radicals_formed": "C[CH]c1ncnc(N)n1 + hydrogen atom, [H]", "enthalpy_of_homolysis_ev": 3.889}
{"bond": "C-C", "radicals_formed": "methyl radical, [CH3] + [CH2]c1ncnc(N)n1", "enthalpy_of_homolysis_ev": 3.556}